# Computed conformers (isolated molecules, atoms numbered as in the SMILES, hydrogens last, ±0.1 kcal/mol)

## O=C=C(CCO)CCF

conformer  shape                                                                                       energy above the lowest (kcal/mol)
1          C2-C3-C4-C5 -115°; C3-C4-C5-O6 62°; C4-C5-O6-H14 -77°; C2-C3-C7-C8 68°; C3-C7-C8-F9 59°     0.00
2          C2-C3-C4-C5 118°; C3-C4-C5-O6 68°; C4-C5-O6-H14 179°; C2-C3-C7-C8 123°; C3-C7-C8-F9 -61°    1.01
3          C2-C3-C4-C5 -74°; C3-C4-C5-O6 -55°; C4-C5-O6-H14 -50°; C2-C3-C7-C8 117°; C3-C7-C8-F9 71°    1.11
4          C2-C3-C4-C5 -96°; C3-C4-C5-O6 68°; C4-C5-O6-H14 -175°; C2-C3-C7-C8 -108°; C3-C7-C8-F9 -65°  1.65

## CN(C)[C@@]12CCC[C@@H]1CCO2

conformer  shape            energy above the lowest (kcal/mol)
1          C1-N2-C4-C5 57°  0.00
2          C1-N2-C4-C5 70°  1.96
3          C1-N2-C4-C5 61°  2.00
4          C1-N2-C4-C5 54°  3.01

## CN(C)[C@@]12CCC[C@H]1CCO2

conformer  shape            energy above the lowest (kcal/mol)
1          C1-N2-C4-C5 78°  0.00
2          C1-N2-C4-C5 70°  1.33

## C=CC(C=C)O/C=C/S

conformer  shape                                                                                       energy above the lowest (kcal/mol)
1          C1-C2-C3-C4 119°; C2-C3-C4-C5 105°; C2-C3-O6-C7 -164°; C3-O6-C7-C8 0°; C7-C8-S9-H19 115°    0.00
2          C1-C2-C3-C4 118°; C2-C3-C4-C5 116°; C2-C3-O6-C7 -169°; C3-O6-C7-C8 180°; C7-C8-S9-H19 116°  0.69
3          C1-C2-C3-C4 119°; C2-C3-C4-C5 103°; C2-C3-O6-C7 -165°; C3-O6-C7-C8 -1°; C7-C8-S9-H19 -3°    2.04
4          C1-C2-C3-C4 105°; C2-C3-C4-C5 -20°; C2-C3-O6-C7 75°; C3-O6-C7-C8 -1°; C7-C8-S9-H19 -2°      2.30
5          C1-C2-C3-C4 118°; C2-C3-C4-C5 114°; C2-C3-O6-C7 -170°; C3-O6-C7-C8 160°; C7-C8-S9-H19 -1°   2.53

## C=CC[C@@H](C=C)N/C=C\Oc1ccccc1

conformer  shape                                                                                      energy above the lowest (kcal/mol)
1          C1-C2-C3-C4 -98°; C2-C3-C4-C5 -62°; C3-C4-C5-C6 130°; C3-C4-N7-C8 74°; C4-N7-C8-C9 -143°   0.00
2          C1-C2-C3-C4 -122°; C2-C3-C4-C5 61°; C3-C4-C5-C6 -128°; C3-C4-N7-C8 174°; C4-N7-C8-C9 146°  1.15
3          C1-C2-C3-C4 120°; C2-C3-C4-C5 -62°; C3-C4-C5-C6 -118°; C3-C4-N7-C8 67°; C4-N7-C8-C9 146°   1.49
4          C1-C2-C3-C4 -124°; C2-C3-C4-C5 62°; C3-C4-C5-C6 -121°; C3-C4-N7-C8 176°; C4-N7-C8-C9 -34°  1.65
5          C1-C2-C3-C4 126°; C2-C3-C4-C5 -64°; C3-C4-C5-C6 111°; C3-C4-N7-C8 67°; C4-N7-C8-C9 149°    2.15

## C1C[C@@H]2SC[C@@H]3CC[C@@H]3[C@@H]2N1

conformer  shape                    energy above the lowest (kcal/mol)
1          differs in other angles  0.00
2          differs in other angles  0.39
3          differs in other angles  1.20
4          differs in other angles  2.11
5          differs in other angles  3.14